Reaction energies, calculated (isolated molecules, 298.15 K, from a machine-learned potential, ±4 kJ/mol):

reaction: type, heat of reaction (kJ/mol), ΔG (kJ/mol)
COC(=O)c1nccc(C(F)(F)F)n1 + O → CO + O=C(O)c1nccc(C(F)(F)F)n1: hydrolysis of the C(=O)-O bond, 16.7, 12.3
COC(=O)c1nccc(C(F)(F)F)n1 + O[N+](=O)[O-] → COC(=O)c1nc([N+](=O)[O-])cc(C(F)(F)F)n1 + O: nitration of the aromatic ring with nitric acid, -99.8, -94.0
COC(=O)c1nccc(C(F)(F)F)n1 + C → COC=O + Cc1nccc(C(F)(F)F)n1: exchange of groups with methane, -3.7, -15.7
COC(=O)c1nccc(C(F)(F)F)n1 + ClCl → COC(=O)c1nc(Cl)cc(C(F)(F)F)n1 + Cl: chlorination of the aromatic ring, -123.6, -121.3
COC(=O)c1nccc(C(F)(F)F)n1 + ClCl → COC(=O)c1ncc(Cl)c(C(F)(F)F)n1 + Cl: chlorination of the aromatic ring, -100.4, -97.8
COC(=O)c1nccc(C(F)(F)F)n1 + C → COC(=O)c1nccc(C)n1 + FC(F)F: exchange of groups with methane, -2.9, -13.2
COC(=O)c1nccc(C(F)(F)F)n1 + O[N+](=O)[O-] → COC(=O)c1ncc([N+](=O)[O-])c(C(F)(F)F)n1 + O: nitration of the aromatic ring with nitric acid, -72.2, -66.0
COC(=O)c1nccc(C(F)(F)F)n1 + ClCl → O=C(OCCl)c1nccc(C(F)(F)F)n1 + Cl: chlorination of a saturated carbon, -115.2, -111.4
COC(=O)c1nccc(CN)n1 + O[N+](=O)[O-] → COC(=O)c1ncc([N+](=O)[O-])c(CN)n1 + O: nitration of the aromatic ring with nitric acid, -99.4, -93.0
COC(=O)c1nccc(CN)n1 + ClCl → COC(=O)c1ncc(Cl)c(CN)n1 + Cl: chlorination of the aromatic ring, -117.0, -115.6
COC(=O)c1nccc(CN)n1 + ClCl → NCc1ccnc(C(=O)OCCl)n1 + Cl: chlorination of a saturated carbon, -110.2, -108.3
COC(=O)c1nccc(CN)n1 + C → COC=O + Cc1nccc(CN)n1: exchange of groups with methane, 2.5, -9.5
COC(=O)c1nccc(CN)n1 + O[N+](=O)[O-] → COC(=O)c1nc(CN)cc([N+](=O)[O-])n1 + O: nitration of the aromatic ring with nitric acid, -108.2, -103.6
COC(=O)c1nccc(CN)n1 + C → CN + COC(=O)c1nccc(C)n1: exchange of groups with methane, 18.5, 8.3
COC(=O)c1nccc(CN)n1 + O → CO + NCc1ccnc(C(=O)O)n1: hydrolysis of the C(=O)-O bond, 9.4, 5.1
COC(=O)c1nccc(CN)n1 + ClCl → COC(=O)c1nc(Cl)cc(CN)n1 + Cl: chlorination of the aromatic ring, -128.4, -126.2
COC(=O)c1nccc(Cc2ccccc2)n1 + ClCl → COC(=O)c1ncc(Cl)c(Cc2ccccc2)n1 + Cl: chlorination of the aromatic ring, -117.2, -114.3
COC(=O)c1nccc(Cc2ccccc2)n1 + C → COC(=O)c1nccc(C)n1 + Cc1ccccc1: exchange of groups with methane, 11.7, -5.2
COC(=O)c1nccc(Cc2ccccc2)n1 + ClCl → COC(=O)c1nc(Cl)cc(Cc2ccccc2)n1 + Cl: chlorination of the aromatic ring, -127.7, -124.7
COC(=O)c1nccc(Cc2ccccc2)n1 + ClCl → O=C(OCCl)c1nccc(Cc2ccccc2)n1 + Cl: chlorination of a saturated carbon, -116.1, -112.4
COC(=O)c1nccc(Cc2ccccc2)n1 + O[N+](=O)[O-] → COC(=O)c1nccc(Cc2ccc([N+](=O)[O-])cc2)n1 + O: nitration of the aromatic ring with nitric acid, -128.4, -121.3
COC(=O)c1nccc(Cc2ccccc2)n1 + ClCl → COC(=O)c1nccc(C(Cl)c2ccccc2)n1 + Cl: chlorination of a saturated carbon, -113.1, -109.5
COC(=O)c1nccc(Cc2ccccc2)n1 + O[N+](=O)[O-] → COC(=O)c1nc(Cc2ccccc2)cc([N+](=O)[O-])n1 + O: nitration of the aromatic ring with nitric acid, -110.3, -103.7
COC(=O)c1nccc(Cc2ccccc2)n1 + C → COC=O + Cc1nccc(Cc2ccccc2)n1: exchange of groups with methane, 3.1, -10.0